# Electron affinities of radicals (calculated, isolated molecules, 298.15 K, from a machine-learned potential, ±0.02 eV)

radical,anion,electron affinity (eV)
CS(=O)[CH]C(=S)OCC(F)F,CS(=O)[CH-]C(=S)OCC(F)F,3.080